# Bonds broken and formed (calculated, isolated molecules, 298.15 K, bond dissociation enthalpies in kcal/mol, ±0.5 kcal/mol)

CN(C)COS(C)(=O)=O + chlorine, ClCl → hydrogen chloride, Cl + CN(CCl)COS(C)(=O)=O: ΔH -32.3 kcal/mol
  broken: H-C in CN(C)COS(C)(=O)=O 94.4, Cl-Cl in chlorine, ClCl 57.8
  formed: H-Cl in hydrogen chloride, Cl 103.0, C-Cl in CN(CCl)COS(C)(=O)=O 81.5

C#CN1CCN(CO)CC1 + methane, C → methanol, CO + C#CN1CCN(C)CC1: ΔH 10.4 kcal/mol
  broken: O-C in C#CN1CCN(CO)CC1 90.8, C-H in methane, C 104.7
  formed: O-C in methanol, CO 91.8, C-H in C#CN1CCN(C)CC1 93.3